# Computed isomers (isolated molecules, 298.15 K)

## C8H12N2O2S (±2 kJ/mol)

{"isomer": "CS[C@@H](C)O[C@@H]1CCc2nonc21", "delta_h_relative_to_the_lowest_isomer_listed_kj_per_mol": 337}
{"isomer": "C=C[C@@H](Nc1cc[nH]c1)S(C)(=O)=O", "delta_h_relative_to_the_lowest_isomer_listed_kj_per_mol": 195}
{"isomer": "CN(CS(C)(=O)=O)c1ccccn1", "delta_h_relative_to_the_lowest_isomer_listed_kj_per_mol": 106}
{"isomer": "Cc1c(CN)cccc1S(N)(=O)=O", "delta_h_relative_to_the_lowest_isomer_listed_kj_per_mol": 76}
{"isomer": "COC(=O)CC(C)(C)c1ncsn1", "delta_h_relative_to_the_lowest_isomer_listed_kj_per_mol": 21}
{"isomer": "CC(C)(C)c1nscc1OC(N)=O", "delta_h_relative_to_the_lowest_isomer_listed_kj_per_mol": 0}

## C11H15F3O2 (±1.1 kJ/mol)

{"isomer": "C=C[C@@H](OC/C=C\\OC(F)(F)F)C1CCC1", "delta_h_relative_to_the_lowest_isomer_listed_kj_per_mol": 2}
{"isomer": "C=C[C@@H](OC/C=C/OC(F)(F)F)C1CCC1", "delta_h_relative_to_the_lowest_isomer_listed_kj_per_mol": 0}

## C7H10ClNO3 (±0.9 kJ/mol)

{"isomer": "CC(=O)N/C(O)=C/C(=O)CCCl", "delta_h_relative_to_the_lowest_isomer_listed_kj_per_mol": 7}
{"isomer": "CC(=O)N/C(O)=C\\C(=O)CCCl", "delta_h_relative_to_the_lowest_isomer_listed_kj_per_mol": 0}

## C8H12 (±0.8 kJ/mol)

{"isomer": "C=C[C@@H]1C[C@H]1C(=C)C", "delta_h_relative_to_the_lowest_isomer_listed_kj_per_mol": 4}
{"isomer": "C=C[C@@H]1C[C@@H]1C(=C)C", "delta_h_relative_to_the_lowest_isomer_listed_kj_per_mol": 0}

## C2H2N2O2 (±1.2 kJ/mol)

{"isomer": "O=[N+]([O-])[C@@H]1C=N1", "delta_h_relative_to_the_lowest_isomer_listed_kj_per_mol": 474}
{"isomer": "N#CC[N+](=O)[O-]", "delta_h_relative_to_the_lowest_isomer_listed_kj_per_mol": 337}
{"isomer": "N#CCON=O", "delta_h_relative_to_the_lowest_isomer_listed_kj_per_mol": 327}
{"isomer": "NC(=O)C#[N+][O-]", "delta_h_relative_to_the_lowest_isomer_listed_kj_per_mol": 235}
{"isomer": "[N-]=[N+]=CC(=O)O", "delta_h_relative_to_the_lowest_isomer_listed_kj_per_mol": 108}
{"isomer": "N#CNC(=O)O", "delta_h_relative_to_the_lowest_isomer_listed_kj_per_mol": 0}

## C10H13O3P (±1 kJ/mol)

{"isomer": "CP(C)/C=C\\C(=O)OCc1ccco1", "delta_h_relative_to_the_lowest_isomer_listed_kj_per_mol": 6}
{"isomer": "CP(C)/C=C/C(=O)OCc1ccco1", "delta_h_relative_to_the_lowest_isomer_listed_kj_per_mol": 0}

## C15H15FO2 (±3 kJ/mol)

{"isomer": "OC[C@@H](Cc1ccc(F)cc1)Oc1ccccc1", "delta_h_relative_to_the_lowest_isomer_listed_kj_per_mol": 84}
{"isomer": "Cc1ccc(C(O)(O)Cc2ccc(F)cc2)cc1", "delta_h_relative_to_the_lowest_isomer_listed_kj_per_mol": 0}
{"isomer": "OC(O)(Cc1ccccc1)Cc1ccc(F)cc1", "delta_h_relative_to_the_lowest_isomer_listed_kj_per_mol": 0}

## C19H22N4O (±1.4 kJ/mol)

{"isomer": "O=C(c1ccccc1)N(/C=C/[C@@H]1CCCNCC1)c1ccncn1", "delta_h_relative_to_the_lowest_isomer_listed_kj_per_mol": 2}
{"isomer": "O=C(c1ccccc1)N(/C=C\\[C@@H]1CCCNCC1)c1ccncn1", "delta_h_relative_to_the_lowest_isomer_listed_kj_per_mol": 0}